Calculated conformers (gas phase, atoms numbered as in the SMILES, hydrogens last, ±0.4 kJ/mol):

FC(F)[N@]1C[C@H]1c1ccccc1

conformer	shape	relative energy (kJ/mol)
1	F1-C2-N4-C5 36°; C5-C6-C7-C8 -124°	0.00
2	F1-C2-N4-C5 156°; C5-C6-C7-C8 -125°	4.43

FC(F)[N@]1C[C@@H]1c1ccccc1

conformer	shape	relative energy (kJ/mol)
1	F1-C2-N4-C5 161°; C5-C6-C7-C8 -148°	0.00
2	F1-C2-N4-C5 32°; C5-C6-C7-C8 38°	5.17

F[C@H]1C[N@]1Cc1ccccc1

conformer	shape	relative energy (kJ/mol)
1	C3-N4-C5-C6 84°; N4-C5-C6-C7 -131°	0.00
2	C3-N4-C5-C6 85°; N4-C5-C6-C7 61°	0.46

FC[C@H]1C[N@@]1Br

conformer	shape	relative energy (kJ/mol)
1	F1-C2-C3-C4 -154°	0.00
2	F1-C2-C3-C4 0°	2.97

11
FC[C@H]1C[N@@]1Br conformer 1, 0.00 kJ/mol
F 0.18 1.85 1.41
C 0.63 1.06 0.37
C -0.51 0.30 -0.22
C -0.25 -0.98 -0.91
N -1.03 -0.96 0.34
Br -0.07 -1.66 1.83
H 1.40 0.39 0.76
H 1.07 1.72 -0.38
H -1.33 0.93 -0.56
H 0.75 -1.37 -0.86
H -0.83 -1.26 -1.78

11
FC[C@H]1C[N@@]1Br conformer 2, 2.97 kJ/mol
F 1.38 1.11 -0.64
C 1.18 0.31 0.47
C -0.25 -0.14 0.59
C -1.26 0.26 -0.40
N -0.85 -1.15 -0.31
Br 0.27 -1.72 -1.73
H 1.43 0.91 1.35
H 1.85 -0.54 0.40
H -0.56 -0.31 1.61
H -0.91 0.83 -1.25
H -2.29 0.43 -0.10

FC[N@]1C[C@H]1S

conformer	shape	relative energy (kJ/mol)
1	F1-C2-N3-C4 34°; C4-C5-S6-H12 -94°	0.00
2	F1-C2-N3-C4 36°; C4-C5-S6-H12 38°	0.38
3	F1-C2-N3-C4 -89°; C4-C5-S6-H12 38°	12.85
4	F1-C2-N3-C4 -90°; C4-C5-S6-H12 -94°	13.10

12
FC[N@]1C[C@H]1S conformer 1, 0.00 kJ/mol
F 1.98 0.55 0.58
C 0.76 1.05 1.05
N -0.37 0.34 0.57
C -0.24 -1.09 0.33
C -0.33 -0.13 -0.80
S -1.86 0.15 -1.68
H 0.70 2.09 0.73
H 0.79 0.97 2.14
H -1.11 -1.67 0.59
H 0.72 -1.55 0.51
H 0.58 0.05 -1.36
H -1.63 -0.75 -2.65

12
FC[N@]1C[C@H]1S conformer 2, 0.38 kJ/mol
F 1.41 0.68 -1.48
C 1.57 0.23 -0.17
N 0.36 -0.21 0.42
C -0.62 -0.90 -0.42
C -0.86 0.48 0.07
S -2.02 0.90 1.36
H 2.27 -0.60 -0.21
H 1.97 1.06 0.40
H -0.39 -1.01 -1.47
H -1.13 -1.73 0.05
H -0.80 1.27 -0.66
H -1.76 -0.17 2.11

12
FC[N@]1C[C@H]1S conformer 3, 12.85 kJ/mol
F 0.34 1.21 2.26
C 0.71 1.02 0.95
N -0.37 0.41 0.24
C -0.37 -1.06 0.27
C 0.04 -0.33 -0.94
S -0.93 -0.18 -2.43
H 0.92 2.00 0.51
H 1.62 0.41 0.96
H 0.40 -1.55 0.86
H -1.35 -1.51 0.31
H 1.10 -0.34 -1.18
H -2.10 -0.07 -1.79

12
FC[N@]1C[C@H]1S conformer 4, 13.10 kJ/mol
F 2.66 0.26 0.31
C 1.44 -0.16 0.75
N 0.57 -0.34 -0.38
C -0.19 0.85 -0.77
C -0.84 -0.28 -0.04
S -1.82 -1.52 -0.87
H 1.07 0.60 1.45
H 1.56 -1.11 1.26
H -0.36 0.95 -1.83
H -0.01 1.76 -0.21
H -1.09 -0.11 1.00
H -2.99 -0.91 -0.68